## Geometry and vibrations of CN[C@@H]1CCC[C@@H]1N(O)CN, C7H17N3O, calculated (isolated molecules, Å, at the energy minimum)

28
CN[C@@H]1CCC[C@@H]1N(O)CN
H -0.043 -2.598 0.519
C 0.701 0.647 0.875
H 2.057 0.404 -0.762
H -1.461 2.287 1.230
H -1.290 -0.292 1.077
N -1.852 -1.350 -2.780
C -0.360 -0.411 0.508
H 2.868 0.447 0.806
C -0.472 2.738 1.290
H 0.415 -1.745 1.974
C -1.569 -1.398 -1.370
O -1.392 0.852 -1.159
C 1.989 0.081 0.276
H 1.319 2.500 0.351
H -0.550 3.769 0.955
C 0.408 -1.681 0.885
H 1.956 -1.896 -0.628
H -0.986 -1.436 -3.296
H 2.576 -1.904 1.013
H -2.227 -0.437 -3.000
H -0.717 1.529 -0.965
C 1.836 -1.451 0.358
H -0.151 2.728 2.338
H 0.778 0.629 1.973
H -2.512 -1.296 -0.820
N -0.634 -0.361 -0.930
H -1.127 -2.362 -1.134
N 0.439 2.007 0.415

Harmonic vibrations (cm^-1): 65, 95, 102, 125, 149, 197, 207, 266, 312, 322, 340, 410, 414, 462, 510, 549, 643, 672, 702, 799, 819, 847, 878, 908, 912, 926, 963, 978, 1012, 1023, 1050, 1067, 1082, 1127, 1149, 1168, 1175, 1213, 1222, 1232, 1251, 1258, 1299, 1308, 1325, 1345, 1350, 1379, 1404, 1410, 1411, 1459, 1481, 1488, 1492, 1502, 1504, 1514, 1519, 1528, 1679, 2945, 2993, 2996, 3000, 3057, 3059, 3073, 3092, 3101, 3117, 3125, 3134, 3144, 3506, 3524, 3533, 3589
Zero-point energy: 669.8 kJ/mol
Entropy at 298.15 K (vibrations below 60 cm^-1 counted as 60): 440.9 J/(mol K)
Rotational constants (GHz): 1.378, 0.926, 0.649